## Interaction energies (computed, isolated molecules, molecules kept rigid in the shapes that they have in contact, zero with the same shapes far apart, machine-learned potential, ±0.4 kJ/mol)

### C/C=C(/C)CC and acetaldehyde (CC=O), C···C

distance (Å)	interaction energy (kJ/mol)
2.80	-7.2
3.00	-15.7
3.20	-17.6
3.40	-16.6
3.60	-14.4
3.90	-10.9
4.20	-8.0
4.70	-4.7
5.20	-2.8
6.20	-1.1
7.20	-0.5
9.20	-0.2

### hydrosulfide ([SH-]) and methyl formate (COC=O), S···H

distance (Å)	interaction energy (kJ/mol)
2.12	-57.8
2.32	-69.0
2.52	-71.8
2.72	-70.1
2.92	-66.1
3.22	-58.4
3.52	-50.4
4.02	-39.0
4.52	-30.3
5.52	-19.2
6.52	-12.5
8.52	-6.8

### C[SiH2]S and acetonitrile (CC#N), Si···C

distance (Å)	interaction energy (kJ/mol)
3.25	-13.5
3.45	-20.1
3.65	-21.7
3.85	-20.7
4.05	-18.6
4.35	-15.0
4.65	-11.8
5.15	-7.8
5.65	-5.2
6.65	-2.6
7.65	-1.4
9.65	-0.6

### N-methylacetamide (CNC(C)=O) and N-methylacetamide (CNC(C)=O), H···O

distance (Å)	interaction energy (kJ/mol)
1.42	-25.0
1.62	-64.2
1.82	-72.6
2.02	-68.2
2.22	-59.4
2.52	-45.6
2.82	-34.2
3.32	-21.5
3.82	-14.1
4.82	-6.9
5.82	-3.9
7.82	-1.7

### furan (c1ccoc1) and furan (c1ccoc1), C···C

distance (Å)	interaction energy (kJ/mol)
3.11	-4.8
3.31	-10.4
3.51	-11.7
3.71	-11.0
3.91	-9.6
4.21	-7.4
4.51	-5.5
5.01	-3.3
5.51	-2.0
6.51	-0.8
7.51	-0.4
9.51	-0.1

### C#CP(C)C and acetamide (CC(N)=O), P···C

distance (Å)	interaction energy (kJ/mol)
3.06	-13.4
3.26	-21.6
3.46	-23.6
3.66	-22.4
3.86	-20.0
4.16	-15.8
4.46	-12.2
4.96	-7.8
5.46	-5.1
6.46	-2.3
7.46	-1.2
9.46	-0.5